# Tautomeric equilibria, calculated (gas phase, 298.15 K, ±1 kJ/mol)

| tautomer A | tautomer B | ΔH (A to B) (kJ/mol) | ΔG (A to B) (kJ/mol) | B at equilibrium (%) |
| --- | --- | --- | --- | --- |
| O=CCF | OC=CF | 27.0 | 29.6 | <1 |
| C=CCC=S | C=CC=CS | -24.7 | -23.3 | >99 |